Heats of reaction, calculated (isolated molecules, 298.15 K, from a machine-learned potential, ±0.8 kcal/mol)

| reaction | reaction enthalpy (kcal/mol) | ΔG (kcal/mol) |
| --- | --- | --- |
| COc1c(C)cc(O)c(Cl)c1C#N + hydrogen chloride, Cl -> COc1c(C)cc(O)cc1C#N + chlorine, ClCl | 28.9 | 28.1 |
| COc1c(C#N)cc(O)c(Cl)c1C + hydrogen chloride, Cl -> COc1c(C)cc(O)cc1C#N + chlorine, ClCl | 30.4 | 29.4 |
| CSC(Cl)c1nn[nH]n1 + hydrogen chloride, Cl -> CSCc1nn[nH]n1 + chlorine, ClCl | 25.2 | 24.5 |